**Conformers, calculated (isolated molecules, atoms numbered as in the SMILES, hydrogens last, ±0.004 eV)**

COC(=O)/C=N\Cc1ccc(C)cc1:

conformer: shape | ΔE (eV)
- 1: C1-O2-C3-O4 1°; O2-C3-C5-N6 165°; C5-N6-C7-C8 104°; N6-C7-C8-C9 76° | 0.000
- 2: C1-O2-C3-O4 1°; O2-C3-C5-N6 161°; C5-N6-C7-C8 106°; N6-C7-C8-C9 80° | 0.001
- 3: C1-O2-C3-O4 0°; O2-C3-C5-N6 178°; C5-N6-C7-C8 -176°; N6-C7-C8-C9 -27° | 0.013
- 4: C1-O2-C3-O4 -2°; O2-C3-C5-N6 -163°; C5-N6-C7-C8 154°; N6-C7-C8-C9 -151° | 0.018
- 5: C1-O2-C3-O4 5°; O2-C3-C5-N6 48°; C5-N6-C7-C8 56°; N6-C7-C8-C9 -142° | 0.080

COC(=O)[C@@H]1CCC[C@@H](/C=N/c2ccc(OC)nn2)C1:

- 1: C1-O2-C3-O4 0°; O2-C3-C5-C6 -53°; C8-C9-C10-N11 121°; C10-N11-C12-C13 -143°; C14-C15-O16-C17 -180°; C3 on C5 axial; C10 on C9 equatorial | 0.000
- 2: C1-O2-C3-O4 0°; O2-C3-C5-C6 -54°; C8-C9-C10-N11 3°; C10-N11-C12-C13 145°; C14-C15-O16-C17 180°; C3 on C5 axial; C10 on C9 equatorial | 0.002
- 3: C1-O2-C3-O4 1°; O2-C3-C5-C6 -50°; C8-C9-C10-N11 6°; C10-N11-C12-C13 -145°; C14-C15-O16-C17 -180°; C3 on C5 axial; C10 on C9 equatorial | 0.011
- 4: C1-O2-C3-O4 0°; O2-C3-C5-C6 170°; C8-C9-C10-N11 3°; C10-N11-C12-C13 145°; C14-C15-O16-C17 179°; C3 on C5 axial; C10 on C9 equatorial | 0.018
- 5: C1-O2-C3-O4 1°; O2-C3-C5-C6 174°; C8-C9-C10-N11 -120°; C10-N11-C12-C13 147°; C14-C15-O16-C17 179°; C3 on C5 axial; C10 on C9 equatorial | 0.023

COC(=O)[C@@H]1CCC[C@H](/C=N/c2ccc(OC)nn2)C1:

- 1: C1-O2-C3-O4 -1°; O2-C3-C5-C6 -79°; C8-C9-C10-N11 -2°; C10-N11-C12-C13 145°; C14-C15-O16-C17 180°; C3 on C5 equatorial; C10 on C9 equatorial | 0.000
- 2: C1-O2-C3-O4 1°; O2-C3-C5-C6 -150°; C8-C9-C10-N11 117°; C10-N11-C12-C13 -147°; C14-C15-O16-C17 -179°; C3 on C5 equatorial; C10 on C9 equatorial | 0.004
- 3: C1-O2-C3-O4 1°; O2-C3-C5-C6 -154°; C8-C9-C10-N11 -2°; C10-N11-C12-C13 147°; C14-C15-O16-C17 -180°; C3 on C5 equatorial; C10 on C9 equatorial | 0.006
- 4: C1-O2-C3-O4 -1°; O2-C3-C5-C6 -87°; C8-C9-C10-N11 117°; C10-N11-C12-C13 146°; C14-C15-O16-C17 179°; C3 on C5 equatorial; C10 on C9 equatorial | 0.008
- 5: C1-O2-C3-O4 0°; O2-C3-C5-C6 64°; C8-C9-C10-N11 119°; C10-N11-C12-C13 147°; C14-C15-O16-C17 180°; C3 on C5 equatorial; C10 on C9 equatorial | 0.033

C#C[C@@H]1Cc2[nH]c(C=O)nc2[C@@H]1C(=O)c1cncnc1:

- 1: N6-C7-C8-O9 0°; C11-C12-C13-O14 -87°; C12-C13-C15-C16 -18° | 0.000
- 2: N6-C7-C8-O9 0°; C11-C12-C13-O14 -34°; C12-C13-C15-C16 -166° | 0.020
- 3: N6-C7-C8-O9 1°; C11-C12-C13-O14 138°; C12-C13-C15-C16 51° | 0.064
- 4: N6-C7-C8-O9 0°; C11-C12-C13-O14 156°; C12-C13-C15-C16 160° | 0.097

CC1=CCC[C@@H]1N(C)C:

conformer: shape; ΔE (eV)
- 1: C5-C6-N7-C8 72°; 0.000
- 2: C5-C6-N7-C8 -69°; 0.083
- 3: C5-C6-N7-C8 156°; 0.105
- 4: C5-C6-N7-C8 -156°; 0.129

COCC[C@@H](O)[C@@H](O)c1ccc(C#N)cc1:

conformer: shape | ΔE (eV)
- 1: C1-O2-C3-C4 179°; O2-C3-C4-C5 -61°; C3-C4-C5-O6 69°; C4-C5-O6-H25 -39°; C4-C5-C7-O8 -63°; hydrogen bond O6-H···O2 1.90 Å; hydrogen bond O8-H···O6 2.20 Å | 0.000
- 2: C1-O2-C3-C4 -176°; O2-C3-C4-C5 60°; C3-C4-C5-O6 -62°; C4-C5-O6-H25 24°; C4-C5-C7-O8 -73°; hydrogen bond O6-H···O2 1.88 Å; hydrogen bond O8-H···O6 2.24 Å | 0.082
- 3: C1-O2-C3-C4 179°; O2-C3-C4-C5 -58°; C3-C4-C5-O6 72°; C4-C5-O6-H25 -45°; C4-C5-C7-O8 -175°; hydrogen bond O6-H···O2 1.93 Å; hydrogen bond O8-H···O6 2.07 Å | 0.084
- 4: C1-O2-C3-C4 178°; O2-C3-C4-C5 -61°; C3-C4-C5-O6 70°; C4-C5-O6-H25 -41°; C4-C5-C7-O8 59°; hydrogen bond O6-H···O2 1.93 Å | 0.105
- 5: C1-O2-C3-C4 -177°; O2-C3-C4-C5 56°; C3-C4-C5-O6 -55°; C4-C5-O6-H25 30°; C4-C5-C7-O8 -179°; hydrogen bond O6-H···O2 1.83 Å; hydrogen bond O8-H···O6 2.08 Å | 0.131